# Calculated conformers (isolated molecules, atoms numbered as in the SMILES, hydrogens last, from a machine-learned potential, ±0.1 kcal/mol)

## CC(C)C/C(O)=C\c1cccs1

{"conformer": "1", "shape": "C1-C2-C4-C5 177°; C2-C4-C5-O6 -61°; C4-C5-O6-H22 179°; C5-C7-C8-C9 54°", "energy_above_the_lowest_kcal_per_mol": 0.00}
{"conformer": "2", "shape": "C1-C2-C4-C5 174°; C2-C4-C5-O6 -60°; C4-C5-O6-H22 -180°; C5-C7-C8-C9 -52°", "energy_above_the_lowest_kcal_per_mol": 0.07}
{"conformer": "3", "shape": "C1-C2-C4-C5 69°; C2-C4-C5-O6 -86°; C4-C5-O6-H22 180°; C5-C7-C8-C9 -30°", "energy_above_the_lowest_kcal_per_mol": 0.31}
{"conformer": "4", "shape": "C1-C2-C4-C5 177°; C2-C4-C5-O6 106°; C4-C5-O6-H22 -178°; C5-C7-C8-C9 -54°", "energy_above_the_lowest_kcal_per_mol": 1.09}
{"conformer": "5", "shape": "C1-C2-C4-C5 -174°; C2-C4-C5-O6 65°; C4-C5-O6-H22 2°; C5-C7-C8-C9 -54°", "energy_above_the_lowest_kcal_per_mol": 1.37}

## CC(C)C/C(O)=C/c1ccncc1

{"conformer": "1", "shape": "C1-C2-C4-C5 -174°; C2-C4-C5-O6 62°; C4-C5-O6-H23 -173°; C5-C7-C8-C9 39°", "energy_above_the_lowest_kcal_per_mol": 0.00}
{"conformer": "2", "shape": "C1-C2-C4-C5 -177°; C2-C4-C5-O6 61°; C4-C5-O6-H23 173°; C5-C7-C8-C9 -39°", "energy_above_the_lowest_kcal_per_mol": 0.04}
{"conformer": "3", "shape": "C1-C2-C4-C5 -59°; C2-C4-C5-O6 87°; C4-C5-O6-H23 174°; C5-C7-C8-C9 -39°", "energy_above_the_lowest_kcal_per_mol": 1.26}
{"conformer": "4", "shape": "C1-C2-C4-C5 -67°; C2-C4-C5-O6 164°; C4-C5-O6-H23 170°; C5-C7-C8-C9 141°", "energy_above_the_lowest_kcal_per_mol": 1.49}
{"conformer": "5", "shape": "C1-C2-C4-C5 62°; C2-C4-C5-O6 80°; C4-C5-O6-H23 -173°; C5-C7-C8-C9 -141°", "energy_above_the_lowest_kcal_per_mol": 1.57}

## CC(C)C/C(O)=C\c1ccncc1

{"conformer": "1", "shape": "C1-C2-C4-C5 -60°; C2-C4-C5-O6 -55°; C4-C5-O6-H23 -180°; C5-C7-C8-C9 -140°", "energy_above_the_lowest_kcal_per_mol": 0.00}
{"conformer": "2", "shape": "C1-C2-C4-C5 -62°; C2-C4-C5-O6 -58°; C4-C5-O6-H23 -180°; C5-C7-C8-C9 -137°", "energy_above_the_lowest_kcal_per_mol": 0.02}
{"conformer": "3", "shape": "C1-C2-C4-C5 -65°; C2-C4-C5-O6 85°; C4-C5-O6-H23 180°; C5-C7-C8-C9 29°", "energy_above_the_lowest_kcal_per_mol": 0.31}
{"conformer": "4", "shape": "C1-C2-C4-C5 177°; C2-C4-C5-O6 102°; C4-C5-O6-H23 -178°; C5-C7-C8-C9 -47°", "energy_above_the_lowest_kcal_per_mol": 1.34}

## C/C(O)=C/B(O)O

{"conformer": "1", "shape": "C1-C2-O3-H11 180°; C2-C4-B5-O6 -180°; C4-B5-O6-H13 0°; C4-B5-O7-H14 -180°; hydrogen bond O3-H···O7 1.84 Å", "energy_above_the_lowest_kcal_per_mol": 0.00}
{"conformer": "2", "shape": "C1-C2-O3-H11 -180°; C2-C4-B5-O6 179°; C4-B5-O6-H13 180°; C4-B5-O7-H14 179°; hydrogen bond O3-H···O7 1.86 Å", "energy_above_the_lowest_kcal_per_mol": 3.41}

14
C/C(O)=C/B(O)O conformer 1, 0.00 kcal/mol
C 1.788 0.300 1.429
C 0.622 0.416 0.508
O 0.297 1.708 0.304
C -0.031 -0.627 -0.051
B -1.230 -0.479 -0.995
O -1.915 -1.515 -1.567
O -1.671 0.790 -1.306
H 1.546 0.754 2.388
H 2.637 0.843 1.016
H 2.063 -0.739 1.581
H -0.461 1.745 -0.299
H 0.351 -1.606 0.211
H -1.573 -2.373 -1.318
H -2.423 0.783 -1.901

14
C/C(O)=C/B(O)O conformer 2, 3.41 kcal/mol
C 0.001 0.245 -2.370
C 0.004 -0.174 -0.939
O 0.039 -1.520 -0.833
C -0.024 0.672 0.113
B -0.012 0.238 1.581
O -0.022 1.188 2.565
O 0.010 -1.120 1.858
H -0.857 -0.191 -2.880
H 0.898 -0.126 -2.864
H -0.038 1.327 -2.457
H 0.039 -1.753 0.106
H -0.050 1.725 -0.127
H -0.014 0.853 3.462
H 0.027 -1.363 2.784

## C/C(O)=C\B(O)O

{"conformer": "1", "shape": "C1-C2-O3-H11 180°; C2-C4-B5-O6 180°; C4-B5-O6-H13 0°; C4-B5-O7-H14 180°", "energy_above_the_lowest_kcal_per_mol": 0.00}
{"conformer": "2", "shape": "C1-C2-O3-H11 -1°; C2-C4-B5-O6 179°; C4-B5-O6-H13 0°; C4-B5-O7-H14 180°", "energy_above_the_lowest_kcal_per_mol": 1.14}

14
C/C(O)=C\B(O)O conformer 1, 0.00 kcal/mol
C 0.719 1.623 0.523
C 0.523 0.729 -0.652
O 1.062 1.299 -1.764
C -0.086 -0.471 -0.680
B -0.741 -1.227 0.494
O -1.333 -2.454 0.312
O -0.773 -0.730 1.767
H 1.784 1.804 0.659
H 0.300 1.190 1.422
H 0.249 2.585 0.320
H 0.928 0.707 -2.509
H -0.116 -0.951 -1.658
H -1.290 -2.766 -0.591
H -1.227 -1.338 2.355

14
C/C(O)=C\B(O)O conformer 2, 1.14 kcal/mol
C -0.905 -1.443 -0.322
C -0.750 -0.026 -0.765
O -1.579 0.340 -1.786
C 0.095 0.895 -0.276
B 1.119 0.720 0.863
O 1.939 1.750 1.252
O 1.271 -0.456 1.547
H -1.929 -1.612 0.017
H -0.222 -1.681 0.484
H -0.714 -2.114 -1.162
H -2.112 -0.414 -2.044
H 0.027 1.864 -0.765
H 1.801 2.550 0.745
H 1.958 -0.373 2.212

## C/C(O)=C/Br

{"conformer": "1", "shape": "C1-C2-O3-H9 -180°", "energy_above_the_lowest_kcal_per_mol": 0.00}
{"conformer": "2", "shape": "C1-C2-O3-H9 0°", "energy_above_the_lowest_kcal_per_mol": 4.75}

10
C/C(O)=C/Br conformer 1, 0.00 kcal/mol
C -0.744 -1.077 0.366
C 0.028 0.053 -0.221
O -0.017 0.066 -1.573
C 0.689 0.948 0.517
Br 1.645 2.354 -0.300
H -0.352 -2.023 -0.005
H -1.788 -1.006 0.065
H -0.682 -1.065 1.450
H 0.501 0.817 -1.888
H 0.719 0.932 1.591

10
C/C(O)=C/Br conformer 2, 4.75 kcal/mol
C 0.678 -0.946 0.297
C -0.278 0.134 -0.088
O -1.553 -0.248 -0.371
C 0.074 1.417 -0.159
Br -1.130 2.769 -0.649
H 0.322 -1.471 1.185
H 1.660 -0.533 0.511
H 0.777 -1.671 -0.512
H -1.624 -1.199 -0.272
H 1.074 1.747 0.059